## Bonds broken and formed, calculated (gas phase, 298.15 K, bond dissociation enthalpies in kJ/mol, ±2 kJ/mol)

CC(=O)Nc1nnn[nH]1 + OO -> CO + O=C(O)Nc1nnn[nH]1: ΔH -256 kJ/mol
  broken: C-C in CC(=O)Nc1nnn[nH]1 389, O-O in OO 210
  formed: C-O in CO 384, C-O in O=C(O)Nc1nnn[nH]1 471

COC(=O)C1CN(C#N)CCO1 + F -> CF + N#CN1CCOC(C(=O)O)C1: ΔH 17 kJ/mol
  broken: C-O in COC(=O)C1CN(C#N)CCO1 374, F-H in F 570
  formed: C-F in CF 461, O-H in N#CN1CCOC(C(=O)O)C1 466

CCc1cccc(NC(=O)CCN)c1 + F -> NCF + CCc1cccc(NC(C)=O)c1: ΔH 27 kJ/mol
  broken: C-C in CCc1cccc(NC(=O)CCN)c1 342, F-H in F 570
  formed: C-F in NCF 475, C-H in CCc1cccc(NC(C)=O)c1 410

Cc1ccc2ccc(C(F)(F)F)nc2c1 + Cl -> CCl + FC(F)(F)c1ccc2ccccc2n1: ΔH 45 kJ/mol
  broken: C-C in Cc1ccc2ccc(C(F)(F)F)nc2c1 436, Cl-H in Cl 431
  formed: C-Cl in CCl 350, C-H in FC(F)(F)c1ccc2ccccc2n1 472